**Acidities of OCc1cc(S)nc(C(F)(F)F)n1 (calculated, isolated molecules, 298.15 K, ±0.02 eV)**

ion formed	atom	deprotonation enthalpy (eV)
OCc1cc([S-])nc(C(F)(F)F)n1	S	13.846
[O-]Cc1cc(S)nc(C(F)(F)F)n1	O	15.373